Distorted molecules: calculated positions (Å) and forces (eV/Å, ±0.009); atoms in the order of the SMILES, hydrogens last

C=CN

Energy above the relaxed shape: 0.543 eV

8
positions, forces
C -0.163 -1.150 0.354 -0.136 0.956 -0.201
C 0.361 0.055 0.326 -0.075 0.975 -0.778
N 0.138 1.043 -0.674 1.382 3.271 2.900
H -0.085 -1.721 1.201 0.764 -1.485 1.697
H -0.916 -1.415 -0.292 -1.500 -0.654 -1.624
H 1.083 0.273 1.095 0.117 0.671 -0.042
H -0.630 0.948 -1.286 -0.938 -0.630 -0.386
H 0.051 2.051 -0.194 0.387 -3.106 -1.564

CN(C)CSC(=O)CC1CCC1

Energy above the relaxed shape: 0.501 eV

29
positions, forces
C 1.142 2.785 2.068 -0.636 1.188 -0.042
N 1.137 2.916 0.612 1.849 -1.126 1.354
C 2.006 1.899 0.053 -0.250 -0.898 -0.819
C -0.121 2.934 0.060 -2.500 0.976 0.276
S -1.261 1.465 0.308 0.544 0.103 0.054
C -0.911 0.595 -1.190 -1.051 -0.566 -0.330
O -0.260 1.017 -2.113 0.419 0.123 0.077
C -1.638 -0.749 -1.272 0.147 0.127 2.240
C -0.663 -1.883 -0.937 1.051 0.542 -1.668
C -0.104 -2.036 0.504 0.105 0.962 -0.025
C -0.152 -3.548 0.273 -2.199 -0.105 0.608
C -1.200 -3.339 -0.883 2.420 1.366 1.124
H 0.553 3.635 2.457 0.103 -0.566 0.086
H 0.748 1.832 2.441 -0.084 0.058 -0.172
H 2.147 2.919 2.431 0.410 -0.069 0.066
H 3.020 1.990 0.384 0.465 0.349 0.488
H 2.028 1.973 -1.022 -0.096 0.220 -0.407
H 1.706 0.841 0.243 -0.191 0.579 0.276
H -0.737 3.769 0.467 0.557 -0.521 -0.087
H -0.087 3.066 -0.994 0.101 -0.094 -0.936
H -2.052 -0.829 -2.247 -0.302 -0.213 -0.861
H -2.457 -0.782 -0.498 0.608 0.136 -0.814
H 0.212 -1.804 -1.686 -1.189 -0.270 1.118
H -0.850 -1.665 1.249 0.588 -0.401 -0.471
H 0.890 -1.558 0.703 -0.897 -0.451 -0.057
H -0.495 -4.176 1.094 0.125 0.043 0.080
H 0.745 -3.926 -0.095 1.532 -0.566 -0.657
H -1.111 -3.933 -1.740 0.147 -0.805 -1.247
H -2.178 -3.339 -0.532 -1.775 -0.119 0.746